Electron affinities of radicals, computed (gas phase, 298.15 K, ±2 kJ/mol):

| radical | anion | electron affinity (kJ/mol) |
| --- | --- | --- |
| C=CC1CC[C](C(=O)O)C(C(=O)O)C1 | C=CC1CC[C-](C(=O)O)C(C(=O)O)C1 | 202.4 |
| C=CC1CC[C](C=O)C(C(F)(F)F)C1 | C=CC1CC[C-](C=O)C(C(F)(F)F)C1 | 212.1 |
| C=CC1CCC(C(=O)O)[C](C(=O)O)C1 | C=CC1CCC(C(=O)O)[C-](C(=O)O)C1 | 235.9 |
| C=CC1CCC(C([NH])=O)C(Br)C1 | C=CC1CCC(C([NH-])=O)C(Br)C1 | 319.6 |
| C=CC1CCC(C(=O)O)C(C([O])=O)C1 | C=CC1CCC(C(=O)O)C(C(=O)[O-])C1 | 420.2 |